# Vibrations, computed (gas phase, harmonic)

## C=C[C@H](OC(C)=O)OC(=O)COC, C8H12O5

Harmonic vibrations (cm^-1): 22, 42, 54, 59, 83, 90, 116, 138, 141, 183, 227, 258, 292, 328, 358, 416, 470, 492, 566, 591, 604, 664, 698, 743, 917, 944, 961, 972, 985, 1013, 1024, 1033, 1046, 1069, 1076, 1171, 1179, 1184, 1210, 1247, 1285, 1318, 1320, 1390, 1392, 1414, 1419, 1459, 1467, 1480, 1486, 1487, 1499, 1522, 1703, 1806, 1832, 3003, 3009, 3067, 3092, 3104, 3115, 3143, 3154, 3165, 3183, 3187, 3260
Zero-point energy: 125.0 kcal/mol
Entropy at 298.15 K (vibrations below 60 cm^-1 counted as 60): 516.3 J/(mol K)
Rotational constants (GHz): 1.154, 0.459, 0.366

## CC[C@H]1Sc2c(Cl)cc(C[C@H](C)O)cc2[C@H](C)[C@@H](C)[C@H]1S(N)(=O)=O, C17H26ClNO3S2

Harmonic vibrations (cm^-1): 21, 25, 39, 51, 58, 69, 82, 93, 118, 154, 174, 176, 190, 194, 200, 206, 216, 226, 231, 236, 244, 249, 258, 268, 277, 283, 288, 299, 314, 358, 389, 397, 423, 431, 446, 455, 463, 479, 484, 508, 525, 577, 594, 606, 648, 663, 688, 702, 724, 756, 777, 810, 833, 845, 857, 891, 897, 904, 910, 915, 930, 954, 983, 1010, 1025, 1052, 1057, 1068, 1072, 1080, 1090, 1106, 1117, 1120, 1138, 1150, 1159, 1184, 1187, 1198, 1218, 1238, 1249, 1268, 1279, 1283, 1296, 1307, 1324, 1332, 1341, 1347, 1357, 1385, 1388, 1391, 1396, 1408, 1413, 1416, 1418, 1425, 1431, 1444, 1477, 1479, 1494, 1498, 1500, 1504, 1504, 1507, 1513, 1520, 1523, 1593, 1593, 1640, 3000, 3027, 3034, 3035, 3036, 3036, 3043, 3045, 3048, 3053, 3064, 3097, 3102, 3108, 3113, 3116, 3121, 3125, 3127, 3137, 3146, 3181, 3190, 3531, 3643, 3844
Zero-point energy: 261.0 kcal/mol
Entropy at 298.15 K (vibrations below 60 cm^-1 counted as 60): 715.8 J/(mol K)
Rotational constants (GHz): 0.295, 0.126, 0.107

## CC(C)(C)[C@H]1CC[C@H](C(=O)Nc2nnn[nH]2)[C@H]2OCC[C@H]21, C14H23N5O2

Harmonic vibrations (cm^-1): 28, 36, 57, 68, 85, 95, 106, 156, 163, 181, 221, 232, 243, 251, 271, 298, 310, 315, 331, 341, 370, 372, 384, 391, 436, 450, 491, 541, 591, 638, 651, 659, 725, 735, 743, 755, 770, 773, 824, 841, 876, 896, 911, 924, 940, 946, 951, 958, 977, 1005, 1007, 1017, 1032, 1039, 1043, 1048, 1066, 1085, 1088, 1095, 1128, 1139, 1144, 1169, 1182, 1212, 1225, 1230, 1252, 1254, 1257, 1266, 1284, 1293, 1308, 1320, 1321, 1340, 1344, 1356, 1375, 1378, 1392, 1398, 1402, 1403, 1409, 1415, 1433, 1456, 1487, 1491, 1494, 1498, 1503, 1508, 1515, 1519, 1526, 1539, 1562, 1650, 1739, 2975, 3015, 3026, 3030, 3034, 3040, 3042, 3048, 3054, 3060, 3069, 3093, 3098, 3099, 3104, 3107, 3109, 3110, 3116, 3127, 3131, 3482, 3636
Zero-point energy: 238.1 kcal/mol
Entropy at 298.15 K (vibrations below 60 cm^-1 counted as 60): 593.7 J/(mol K)
Rotational constants (GHz): 0.852, 0.142, 0.129